**Heats of reaction (calculated, isolated molecules, 298.15 K, from a machine-learned potential, ±3 kJ/mol)**

| reaction | ΔH (kJ/mol) | Gibbs energy of reaction (kJ/mol) |
| --- | --- | --- |
| NC(=O)CC(S)C(=O)O + O (water) → N (ammonia) + O=C(O)CC(S)C(=O)O | 13.6 | 14.3 |